Distorted molecules, computed positions (Å) and forces (kJ/mol/Å, ±0.9). Atoms in the order of the SMILES, hydrogens last

# C=C[C@H](COC)OC/C=C/N

Energy above the relaxed shape: 250.6 kJ/mol

atom x y z Fx Fy Fz
C1 -0.265 2.181 -1.035 -383.2 764.3 452.1
C2 0.199 1.096 -1.254 456.0 -576.2 -1191.0
C3 0.575 -0.154 -0.790 8.3 -233.7 335.9
C4 2.027 -0.590 -0.963 5.0 35.7 -21.6
O5 2.963 0.436 -0.732 -1.8 -3.4 -0.8
C6 3.026 0.829 0.620 2.9 -1.7 2.4
O7 -0.177 -1.265 -1.261 2.8 45.4 -18.6
C8 -1.558 -1.221 -0.902 -4.8 -3.0 0.1
C9 -1.789 -1.431 0.556 0.2 1.7 2.9
C10 -2.294 -0.472 1.341 -0.8 -1.9 0.7
N11 -2.456 -0.542 2.721 -0.6 0.4 -2.3
H12 -0.476 3.060 -1.627 19.9 -41.5 -21.6
H13 -0.493 2.225 0.024 -51.3 104.3 61.2
H14 0.493 1.045 -2.632 -64.1 -2.7 313.0
H15 0.349 0.021 0.267 26.6 -100.8 89.0
H16 2.215 -1.446 -0.306 -9.9 5.0 -0.1
H17 2.165 -0.911 -1.995 -4.3 5.7 -1.5
H18 3.887 1.484 0.722 -1.1 -0.1 -0.3
H19 2.130 1.374 0.928 -0.4 0.4 1.9
H20 3.155 -0.039 1.274 -0.4 0.9 0.4
H21 -2.011 -2.018 -1.491 0.8 1.4 -0.1
H22 -1.999 -0.270 -1.217 -0.4 -1.7 -1.4
H23 -1.499 -2.387 0.980 -0.2 1.0 -0.8
H24 -2.563 0.485 0.910 -0.4 1.1 0.5
H25 -2.448 -1.476 3.096 0.4 -0.5 1.1
H26 -3.225 -0.004 3.083 0.6 -0.1 -0.9

# CC(=O)NCCCOC(F)(F)F

Energy above the relaxed shape: 288.7 kJ/mol

atom x y z Fx Fy Fz
C1 2.502 -0.428 1.946 -490.1 -471.3 -15.1
C2 1.825 0.575 1.153 -394.2 536.7 15.0
O3 1.541 1.828 1.670 172.4 -619.3 -301.4
N4 1.247 0.131 -0.073 82.6 539.7 504.2
C5 0.635 1.085 -0.922 -84.1 83.6 -22.9
C6 -0.797 1.510 -0.523 -50.2 -137.1 176.7
C7 -1.566 0.272 -0.165 -503.7 213.3 -333.1
O8 -1.766 -0.401 -1.453 -141.1 -291.3 15.0
C9 -2.184 -1.743 -1.306 449.5 22.3 -155.9
F10 -3.281 -2.017 -0.710 -191.7 59.0 -15.8
F11 -2.051 -2.382 -2.518 -129.3 137.9 95.7
F12 -1.251 -2.399 -0.575 45.0 9.9 59.8
H13 2.414 -1.550 1.576 42.5 231.6 9.6
H14 3.405 -0.209 2.193 581.6 138.0 84.1
H15 2.058 -0.552 2.940 -51.1 51.4 -21.1
H16 1.466 -0.743 -0.273 82.5 -433.7 -162.0
H17 1.196 1.990 -0.860 73.7 53.8 -24.3
H18 0.689 0.662 -1.899 -27.6 5.5 -85.9
H19 -1.389 2.067 -1.294 90.5 -20.2 83.2
H20 -0.812 1.914 0.523 55.1 96.7 -120.6
H21 -2.662 0.505 0.170 190.0 1.8 -24.9
H22 -1.203 -0.378 0.500 197.9 -208.2 239.6

# CP(C)/C=C\OCF

Energy above the relaxed shape: 159.4 kJ/mol

atom x y z Fx Fy Fz
C1 -0.016 -1.260 -1.520 -135.8 86.2 672.9
P2 1.327 -0.259 -0.586 49.5 -247.3 -87.6
C3 2.305 -1.832 -0.011 439.2 727.7 -175.9
C4 0.555 0.107 0.978 -127.3 118.7 -395.5
C5 -0.448 0.945 1.053 -242.1 150.4 -28.6
O6 -1.145 1.510 -0.050 271.5 -198.0 -21.6
C7 -2.117 2.372 0.194 -178.2 49.8 101.6
F8 -3.300 1.665 0.573 60.3 49.8 -45.6
H9 -0.774 -0.573 -1.708 -131.9 113.1 -74.7
H10 -0.504 -2.011 -0.761 114.7 96.5 -160.8
H11 0.384 -1.635 -2.331 179.5 -209.6 -384.1
H12 3.147 -1.330 0.647 -129.5 -108.4 -113.2
H13 2.801 -2.238 -0.850 23.5 -78.0 -72.6
H14 1.803 -2.393 0.575 -352.9 -408.8 343.4
H15 0.923 -0.233 1.826 165.1 -144.6 365.1
H16 -0.929 1.255 1.956 0.8 1.4 64.6
H17 -2.322 2.919 -0.736 -9.5 -13.5 48.6
H18 -1.923 3.002 1.072 3.1 14.6 -36.0

# CP(C)C[C@H](CO)P(C)C

Energy above the relaxed shape: 551.2 kJ/mol

atom x y z Fx Fy Fz
C1 -2.840 0.860 -1.923 206.4 102.0 -83.5
P2 -1.776 -0.366 -0.934 -125.0 98.1 105.8
C3 -2.638 -0.285 0.839 -135.4 480.0 -298.5
C4 -0.340 0.720 -0.734 -165.7 249.6 -391.2
C5 0.908 0.076 -0.448 552.3 278.1 97.2
C6 1.314 -0.998 -1.345 528.6 -148.2 392.0
O7 0.907 -2.208 -0.836 -596.5 -94.8 -184.7
P8 0.954 -0.689 1.196 -90.2 334.7 405.1
C9 1.243 1.036 2.184 371.1 -200.4 78.8
C10 2.630 -1.088 1.566 88.6 -167.8 -362.5
H11 -2.451 0.935 -3.026 -40.5 -18.1 200.4
H12 -2.868 1.954 -1.493 -25.3 -222.3 -56.0
H13 -3.743 0.317 -2.002 -148.4 21.3 4.7
H14 -1.957 -0.740 1.524 -35.8 -58.5 67.6
H15 -2.699 1.047 1.056 32.8 -385.5 -36.4
H16 -3.747 -0.523 0.614 189.1 -32.7 110.7
H17 -0.522 1.714 -0.370 -26.1 14.8 173.2
H18 -0.344 1.231 -1.835 55.6 -170.8 142.4
H19 1.900 0.908 -0.499 -275.1 -181.4 17.0
H20 1.275 -0.765 -2.286 -166.5 67.6 -563.3
H21 2.461 -1.170 -1.321 -117.8 81.1 44.1
H22 -0.216 -2.074 -1.054 374.7 -122.8 114.8
H23 1.473 0.879 3.292 -59.5 -32.9 -129.5
H24 2.210 1.635 1.872 -210.1 -102.2 -12.5
H25 0.353 1.498 2.116 -263.1 242.8 -22.0
H26 2.605 -2.004 0.986 93.1 -95.6 -2.9
H27 3.109 -1.328 2.454 -27.2 -15.5 215.2
H28 3.352 -0.518 1.008 16.0 79.5 -26.2

# CC(=O)CCC(=O)/N=C\c1ccc(C#N)cc1

Energy above the relaxed shape: 641.8 kJ/mol

atom x y z Fx Fy Fz
C1 0.066 -3.562 -1.826 -121.6 48.7 -428.4
C2 0.669 -2.699 -0.794 179.0 -162.0 -560.1
O3 0.037 -2.280 0.058 -357.4 254.8 577.8
C4 2.107 -2.342 -1.011 -381.1 612.0 160.1
C5 2.329 -0.898 -0.302 -276.7 -287.9 19.1
C6 1.612 0.133 -1.119 17.2 256.4 17.4
O7 0.927 -0.054 -2.100 86.2 14.7 114.9
N8 2.019 1.603 -0.693 391.6 -886.8 -577.8
C9 1.315 2.297 -0.072 -747.2 103.5 478.0
C10 -0.037 2.133 0.637 326.8 -780.8 -295.5
C11 -0.659 0.884 0.775 -28.2 -620.2 -114.5
C12 -1.987 0.656 1.296 631.3 481.8 -220.8
C13 -2.612 1.790 1.615 -210.0 83.9 101.5
C14 -3.880 1.699 2.176 -1041.4 25.7 549.5
N15 -5.025 1.714 2.792 846.0 -21.2 -464.3
C16 -2.054 3.015 1.503 -136.0 225.3 164.8
C17 -0.801 3.044 1.049 33.7 1078.1 69.3
H18 -0.975 -3.964 -1.743 88.6 74.9 62.4
H19 0.027 -2.881 -2.942 34.8 -184.4 317.7
H20 0.701 -4.408 -2.019 42.4 -35.3 -37.6
H21 2.372 -2.332 -1.983 73.7 20.6 -304.1
H22 2.492 -3.094 -0.570 373.5 -465.8 325.6
H23 2.093 -0.877 0.812 -37.0 -7.0 -153.9
H24 3.323 -0.773 -0.295 362.7 111.5 -34.2
H25 1.706 3.165 0.071 184.7 587.0 121.0
H26 -0.249 -0.250 0.372 -49.4 355.5 117.4
H27 -2.466 -0.161 1.425 -226.2 -560.0 44.2
H28 -2.522 3.943 1.948 39.0 -130.1 -89.9
H29 -0.334 4.136 0.936 -98.7 -193.0 40.4

# C=C[C@H](OC/C=C/B(O)O)Oc1ccccc1

Energy above the relaxed shape: 121.4 kJ/mol

atom x y z Fx Fy Fz
C1 1.295 1.259 3.444 0.0 0.5 0.2
C2 0.297 0.394 3.292 -1.2 -1.6 -1.2
C3 -0.633 0.390 2.113 6.6 9.4 -0.2
O4 -0.975 -0.934 1.840 2.3 -4.2 -49.4
C5 -2.075 -1.090 0.946 -174.9 66.1 208.2
C6 -1.861 -0.870 -0.440 872.3 -582.4 68.0
C7 -2.367 -0.305 -1.424 -385.2 328.5 -337.0
B8 -1.944 -0.265 -2.932 26.8 -11.6 -8.2
O9 -2.863 -0.187 -3.939 1.5 -0.8 15.8
O10 -0.646 -0.305 -3.332 -13.3 5.2 6.0
O11 -0.134 1.096 0.991 -5.3 -2.0 1.0
C12 0.907 0.598 0.252 1.6 -3.5 -0.5
C13 1.176 1.314 -0.913 -1.0 1.9 -1.3
C14 2.190 0.901 -1.767 1.6 -0.7 -0.1
C15 2.943 -0.231 -1.467 -3.0 -0.1 1.5
C16 2.668 -0.937 -0.303 -3.5 3.7 2.6
C17 1.654 -0.535 0.564 5.3 -0.4 -2.9
H18 1.523 1.994 2.685 -0.7 -1.1 -0.1
H19 1.911 1.242 4.331 -0.3 -0.1 -0.2
H20 0.067 -0.342 4.052 0.3 0.5 0.0
H21 -1.540 0.956 2.353 -2.0 -1.2 0.0
H22 -2.858 -0.363 1.184 -29.0 -1.2 77.8
H23 -2.458 -2.090 1.151 5.9 2.0 -15.0
H24 -0.778 -1.521 -0.763 -257.4 154.3 88.7
H25 -3.270 0.210 -1.097 -49.6 45.5 -57.0
H26 -3.763 -0.202 -3.616 -1.2 0.6 -0.4
H27 -0.022 -0.234 -2.605 1.8 -4.6 4.5
H28 0.575 2.184 -1.137 0.2 -0.3 0.4
H29 2.384 1.461 -2.671 -0.4 0.2 0.2
H30 3.727 -0.559 -2.133 1.6 -0.4 -1.5
H31 3.243 -1.819 -0.059 0.8 -1.4 0.3
H32 1.449 -1.105 1.454 -1.0 -0.8 -0.4